Bond dissociation enthalpy by substituent, calculated (isolated molecules, 298.15 K, ±0.02 eV)

substituent: molecule, product, bond dissociation enthalpy (eV)
- dihydroxyboryl: COC(CB(O)O)(OC)S(C)=O, [CH2]OC(CB(O)O)(OC)S(C)=O + [H], 4.165
- benzyl: COC(CCc1ccccc1)(OC)S(C)=O, [CH2]OC(CCc1ccccc1)(OC)S(C)=O + [H], 4.200
- H: COC(C)(OC)S(C)=O, [CH2]OC(C)(OC)S(C)=O + [H], 4.211
- allyl: C=CCCC(OC)(OC)S(C)=O, [CH2]OC(CCC=C)(OC)S(C)=O + [H], 4.215
- formyl: COC(CC=O)(OC)S(C)=O, [CH2]OC(CC=O)(OC)S(C)=O + [H], 4.244
- cyanomethyl: COC(CCC#N)(OC)S(C)=O, [CH2]OC(CCC#N)(OC)S(C)=O + [H], 4.263
- cyclopropyl: COC(CC1CC1)(OC)S(C)=O, [CH2]OC(CC1CC1)(OC)S(C)=O + [H], 4.273
- carboxy: COC(CC(=O)O)(OC)S(C)=O, [CH2]OC(CC(=O)O)(OC)S(C)=O + [H], 4.318

- ethynyl: C#CCNS(=O)(=O)c1cccc(NC(C)=O)c1, C#C[CH2] + CC(=O)Nc1cccc(S([NH])(=O)=O)c1, 3.305
- cyano: CC(=O)Nc1cccc(S(=O)(=O)NCC#N)c1, CC(=O)Nc1cccc(S([NH])(=O)=O)c1 + [CH2]C#N, 3.421
- methylthio: CSCNS(=O)(=O)c1cccc(NC(C)=O)c1, [CH2]SC + CC(=O)Nc1cccc(S([NH])(=O)=O)c1, 3.574
- mercapto: CC(=O)Nc1cccc(S(=O)(=O)NCS)c1, CC(=O)Nc1cccc(S([NH])(=O)=O)c1 + [CH2]S, 3.580
- dimethylamino: CC(=O)Nc1cccc(S(=O)(=O)NCN(C)C)c1, CC(=O)Nc1cccc(S([NH])(=O)=O)c1 + [CH2]N(C)C, 3.637
- amino: CC(=O)Nc1cccc(S(=O)(=O)NCN)c1, CC(=O)Nc1cccc(S([NH])(=O)=O)c1 + [CH2]N, 3.673
- acetyl: CC(=O)CNS(=O)(=O)c1cccc(NC(C)=O)c1, [CH2]C(C)=O + CC(=O)Nc1cccc(S([NH])(=O)=O)c1, 3.768
- carbamoyl: CC(=O)Nc1cccc(S(=O)(=O)NCC(N)=O)c1, CC(=O)Nc1cccc(S([NH])(=O)=O)c1 + [CH2]C(N)=O, 3.776
- H: CNS(=O)(=O)c1cccc(NC(C)=O)c1, [CH3] + CC(=O)Nc1cccc(S([NH])(=O)=O)c1, 3.839
- methoxy: COCNS(=O)(=O)c1cccc(NC(C)=O)c1, [CH2]OC + CC(=O)Nc1cccc(S([NH])(=O)=O)c1, 3.873
- isopropyl: CC(=O)Nc1cccc(S(=O)(=O)NCC(C)C)c1, CC(=O)Nc1cccc(S([NH])(=O)=O)c1 + [CH2]C(C)C, 3.927
- aminomethyl: CC(=O)Nc1cccc(S(=O)(=O)NCCN)c1, CC(=O)Nc1cccc(S([NH])(=O)=O)c1 + [CH2]CN, 4.069

- tert-butyl: CC(C)(C)c1ccc2cc(F)oc2c1, CC(C)(C)c1[c]c2oc(F)cc2cc1 + [H], 4.943
- dimethylamino: CN(C)c1ccc2cc(F)oc2c1, CN(C)c1[c]c2oc(F)cc2cc1 + [H], 4.951
- methylthio: CSc1ccc2cc(F)oc2c1, CSc1[c]c2oc(F)cc2cc1 + [H], 4.953
- benzyl: Fc1cc2ccc(Cc3ccccc3)cc2o1, Fc1cc2ccc(Cc3ccccc3)[c]c2o1 + [H], 4.995
- methyl: Cc1ccc2cc(F)oc2c1, Cc1[c]c2oc(F)cc2cc1 + [H], 4.995
- phenyl: Fc1cc2ccc(-c3ccccc3)cc2o1, Fc1cc2ccc(-c3ccccc3)[c]c2o1 + [H], 4.998
- hydroxy: Oc1ccc2cc(F)oc2c1, Oc1[c]c2oc(F)cc2cc1 + [H], 5.041
- formyl: O=Cc1ccc2cc(F)oc2c1, O=Cc1[c]c2oc(F)cc2cc1 + [H], 5.041
- carboxy: O=C(O)c1ccc2cc(F)oc2c1, O=C(O)c1[c]c2oc(F)cc2cc1 + [H], 5.053
- bromo: Fc1cc2ccc(Br)cc2o1, Fc1cc2ccc(Br)[c]c2o1 + [H], 5.056
- cyano: N#Cc1ccc2cc(F)oc2c1, N#Cc1[c]c2oc(F)cc2cc1 + [H], 5.083
- nitro: O=[N+]([O-])c1ccc2cc(F)oc2c1, O=[N+]([O-])c1[c]c2oc(F)cc2cc1 + [H], 5.130